# Computed geometry (isolated molecules, Å, at the energy minimum)

30
C14H15N
C -0.6416 -1.2955 -3.2531
C 0.9252 3.2363 2.7479
H 0.8734 -3.7868 -2.2364
H -2.2780 -0.8662 -1.8260
H 0.3405 -0.8983 -3.4698
H -1.3274 -1.2963 -4.0864
H 1.6631 1.3024 0.0740
C -0.4546 3.0416 2.7965
H 2.7495 2.7606 1.7198
H -0.0517 -2.6426 0.4509
H 0.6344 -0.1987 -1.0112
N 2.0881 4.7847 4.4697
C 0.5172 -2.9658 -1.6105
C -0.4466 -0.1391 -0.9551
C -0.3212 1.5583 0.8777
C 1.6821 2.5988 1.7601
H -1.0392 3.5380 3.5571
C -1.0631 2.2127 1.8670
H -0.5156 -4.2191 -0.1807
H 1.1668 -3.9029 0.2381
H -2.1336 2.0637 1.9073
H 1.3146 -2.2205 -1.6102
C -1.2048 -0.9898 -1.8793
C -1.0200 0.6858 -0.0677
C 0.2687 -3.4622 -0.1922
H -2.1036 0.7176 -0.0186
C -0.7243 -2.3851 -2.2355
C 1.0630 1.7740 0.8389
C 1.5666 4.0925 3.7009
H -1.5279 -3.0981 -2.3733
SMILES: CC[C@@H]1C[C@@H]1/C=C/c1ccc(C#N)cc1

30
C14H15N
C -3.0533 -0.3830 0.8517
C 1.5373 -0.7121 0.2129
H 0.0611 0.6818 0.9220
H 0.8678 -2.5463 -0.7217
C 3.7600 -0.4150 1.1417
H -3.1104 -1.1437 -1.1615
C 2.8743 -1.1093 0.3346
C 0.6394 -1.4894 -0.6504
H 4.7912 -0.7256 1.2224
C -0.3924 -1.0273 -1.3746
C 4.2192 1.4164 2.7059
C -3.2236 -0.1869 -0.6493
H -2.0594 -0.7696 1.0776
H 3.2210 -1.9710 -0.2199
H -3.7863 -1.0850 1.2469
C -1.7808 0.7349 -2.6271
N 4.9510 2.0019 3.3869
H -3.1757 0.5623 1.3813
C 3.3124 0.6938 1.8628
H -0.9533 -1.7587 -1.9454
H 1.6315 1.9337 2.3530
C 1.9765 1.0891 1.7746
C -2.2337 0.8035 -1.2045
H -2.3124 1.7989 -0.7832
C 1.1004 0.3898 0.9588
C -0.8095 0.3775 -1.5262
H -2.1548 -0.0873 -3.2222
H -0.0480 1.1129 -1.3093
H -4.2352 0.1615 -0.8677
H -1.6141 1.6526 -3.1699
SMILES: CC[C@@H]1C[C@@H]1/C=C\c1ccc(C#N)cc1

40
C13H21ClN4S
H 3.3993 -1.4524 0.0355
C -0.2482 -0.0907 0.2279
C -1.7424 0.0680 -0.0404
H -4.0555 -1.5563 -2.0607
H 2.6104 -1.4109 -2.5994
H 1.9061 -2.3495 -0.2998
C -2.2884 -1.1079 -0.8369
C 0.5300 -0.1691 -1.0922
H -1.1412 0.6640 2.7614
H -0.1184 1.9585 0.8782
H 1.9796 -1.1689 1.0291
C -0.0609 0.7052 2.6264
H -1.5674 -2.3996 -2.4167
H -4.0530 0.1294 -1.5035
N 1.9572 -0.2973 -0.8925
H -1.8982 1.0033 -0.5810
H 2.4385 0.8829 4.1745
C 0.2901 0.9887 1.1640
C 2.7185 -0.4240 -2.1274
C 0.4925 1.7607 3.5282
H -2.5782 -0.7438 -3.9119
C 2.3139 -1.3815 0.0165
H 2.4162 0.3481 -2.8291
H -2.0093 0.5879 -2.8822
H 3.7723 -0.2835 -1.8961
H 1.3728 1.0637 1.0561
C -1.4181 -1.3743 -2.0747
H -0.1054 -1.0704 0.6965
N 2.0342 2.7945 4.8975
S 0.7804 3.8127 4.7066
N -0.1522 2.8992 3.7365
C -2.3535 -0.4422 -2.8913
H -2.4600 -1.9654 -0.1857
C 1.7458 1.7113 4.1981
C -3.4251 -0.7063 -1.8053
N 0.0084 -1.1793 -1.9255
H 0.5014 -1.2420 -2.8038
H 0.3458 -0.2648 2.9226
Cl 0.3424 1.5477 -1.9045
H -2.2805 0.1544 0.9047
SMILES: CN(C)[C@@]1(Cl)N[C@@H]2CC[C@@H]2C[C@@H]1CCc1cnsn1

33
C13H15ClFNOS
O -0.2056 -0.9147 -1.4207
H 2.4260 -3.7766 0.0586
C 2.2299 -2.7839 0.4652
N 0.0911 1.2185 -0.6685
H -0.1162 -0.1782 1.5988
C -3.3145 1.8782 -2.0151
H 0.7740 0.1258 3.0861
H -0.6021 3.5799 0.1338
H 1.7472 -2.1554 -1.5335
H -2.7258 4.7712 -0.3546
C 0.4821 -0.0666 -0.8844
H 3.0255 -2.5893 1.1876
C 2.3473 -1.8008 -0.6957
H 1.7114 -2.1323 3.0622
C -1.3643 3.1030 -0.4692
F -4.6523 3.7953 -1.7753
H 2.5531 0.3072 -1.0295
C 0.7971 -0.4205 2.1442
C -2.1278 1.2028 -1.7474
C 0.8597 -1.9109 2.4214
C -2.5461 3.7775 -0.7361
H 3.3881 -1.7900 -1.0208
H -4.0868 1.4208 -2.6153
C 0.8832 -2.8157 1.1997
C 1.9230 -0.3537 -0.4282
H -1.9656 0.2101 -2.1298
S 2.2281 0.2467 1.2602
H 0.6955 -3.8285 1.5534
H 0.0627 -2.5547 0.5286
C -1.1457 1.8183 -0.9707
H 0.7265 1.7686 -0.1112
C -3.5047 3.1488 -1.5095
Cl -0.5939 -2.3007 3.4155
SMILES: O=C(Nc1ccc(F)cc1)[C@@H]1CCC[C@H](Cl)CS1

26
C10H15N
H -1.9307 -3.1968 0.7904
C 0.2871 0.0520 2.8004
C -1.9130 0.7381 -1.8118
C 2.1716 1.7161 -1.8635
H 1.1911 -0.5229 3.0086
H 0.2762 -2.3629 1.3701
C 0.4067 0.1348 -1.0889
N 2.6089 2.7735 -1.6977
C -0.7079 1.0971 -1.3729
H 1.7500 -0.4100 0.5043
C 1.5908 0.3835 -2.0403
H -0.4676 -0.2313 3.5322
H 0.0494 -0.8769 -1.2927
H -2.6824 1.4711 -2.0073
H 1.2686 0.2874 -3.0765
H -0.4873 2.1469 -1.2013
H -2.5803 -1.4667 0.7207
C -0.5422 -1.6651 1.2084
H -2.1581 -0.3023 -1.9835
H 1.1697 1.2437 0.5891
C -1.7467 -2.1366 0.8889
C -0.2036 -0.2147 1.3788
C 0.8623 0.2174 0.3691
H 0.5222 1.1074 2.9363
H 2.3747 -0.3530 -1.8619
H -1.1095 0.3701 1.2010
SMILES: C=C[C@@H](CC#N)C[C@H](C)C=C

21
C9H7N3O2
H -1.4507 1.0680 -1.7176
H 2.0828 0.9182 0.7255
O -1.7939 -3.5979 -0.5525
H -0.6229 3.2261 -2.6046
C 1.4356 1.3993 0.0049
C -0.8293 -1.4302 -0.5945
C 1.8097 2.6157 -0.5532
H -1.1306 -3.6625 1.8256
C -0.1985 -0.4879 0.1368
N 1.0906 3.2638 -1.4708
H -1.0282 -1.2937 -1.6438
N 0.0901 -0.7128 1.4647
C 0.2465 0.8055 -0.4135
O -0.0077 -2.0206 3.3227
C -0.0477 2.6864 -1.8642
C -0.5098 1.4723 -1.3740
C -1.2212 -2.6916 0.0134
N -0.8725 -2.8052 1.3618
C -0.2455 -1.8658 2.1474
H 0.4696 0.0231 2.0351
H 2.7335 3.0899 -0.2491
SMILES: O=c1cc(-c2ccncc2)[nH]c(=O)[nH]1